Electron affinities of radicals (computed, isolated molecules, 298.15 K, ±2 kJ/mol)

radical             anion                electron affinity (kJ/mol)
O=C[CH]C=CC(F)(F)F  O=C[CH-]C=CC(F)(F)F  244.0